Isomers, computed (isolated molecules, 298.15 K)

**C7H14N2O3 (±0.02 eV)**

| isomer | enthalpy above the lowest of these (eV) |
| --- | --- |
| CC(C)(C)[C@@H](NC(N)=O)C(=O)O | 0.000 |
| CC[C@@H](N)C(=O)NCCC(=O)O | 0.481 |
| CCCNC(=O)NCOC(C)=O | 0.535 |
| CC(=O)NC[C@@H](N)COC(C)=O | 0.808 |
| O=C(CO)N[C@@H]1CC[C@@H](CO)N1 | 1.528 |
| CN(C)[C@@H]1CN(C(=O)O)CCO1 | 1.679 |
| COC(=O)N1CCN(CO)CC1 | 1.763 |
| COCC/N=C(\CC(N)=O)OC | 2.221 |
| COC(=O)[C@@H]1C[C@@H](CO)[C@@H]1NN | 3.323 |
| CO[C@@H]1OCNCC[C@H]1/C=N/O | 4.134 |
| C[C@@H]1[C@@H](O)CNC[C@@]1(C)[N+](=O)[O-] | 4.187 |
| CO/C(C[N+](=O)[O-])=N/CC(C)C | 4.912 |

**C12H14OS (±0.03 eV)**

| isomer | enthalpy above the lowest of these (eV) |
| --- | --- |
| C=C[C@@H](S/C=C\CO)c1ccccc1 | 0.000 |
| C=CCS/C=C/c1ccc(OC)cc1 | 0.135 |
| C=C[C@@H](OC)S/C=C/c1ccccc1 | 0.212 |
| C=CC[C@@H](C=C)S/C=C\c1ccco1 | 0.926 |

**C16H15N3O5 (±0.04 eV)**

| isomer | enthalpy above the lowest of these (eV) |
| --- | --- |
| Cc1ccc2nc(O)c(Oc3c[nH]c(C(=O)O)n3)c(CCO)c2c1 | 0.000 |
| CO[C@@H](C)OC#Cc1cc(C(=O)O/C=N\O)c2ccnc(N)c2c1 | 4.452 |

**C10H9N5O4S (±0.04 eV)**

| isomer | enthalpy above the lowest of these (eV) |
| --- | --- |
| CC(=O)Nc1cc(OC(=O)c2nccs2)c(NO)nn1 | 0.000 |
| C#Cc1[nH]nc(NS(=O)(=O)c2cncn2C)c1C(=O)O | 0.108 |
| O=C(Nc1nnc([N+](=O)[O-])s1)c1ccnc(CCO)c1 | 1.448 |

**C3H3FO (±0.011 eV)**

| isomer | enthalpy above the lowest of these (eV) |
| --- | --- |
| O=C/C=C/F | 0.000 |
| O=C=CCF | 0.059 |
| CC(F)=C=O | 0.584 |
| OC=C=CF | 1.145 |
| O=C1C[C@@H]1F | 1.199 |

**C6H8N2O (±0.018 eV)**

| isomer | enthalpy above the lowest of these (eV) |
| --- | --- |
| Cc1ccn(C(N)=O)c1 | 0.000 |
| CCc1n[nH]cc1C=O | 1.049 |
| C=Cc1cn(CO)cn1 | 1.291 |
| c1onc2c1CCCN2 | 1.953 |
| Cc1ncccc1NO | 2.074 |
| C1CCc2nonc2C1 | 2.431 |

**C6H7NO6 (±0.01 eV)**

| isomer | enthalpy above the lowest of these (eV) |
| --- | --- |
| CC(=O)O[C@@H]1C[C@@H]([N+](=O)[O-])C(=O)O1 | 0.000 |
| CC(=O)O[C@@H]1C[C@H]([N+](=O)[O-])C(=O)O1 | 0.046 |

**C10H15F3O3S2 (±0.012 eV)**

| isomer | enthalpy above the lowest of these (eV) |
| --- | --- |
| CS(=O)(=O)[C@@H]1CS[C@@H]2[C@@H](CC[C@H]2OC(F)(F)F)C1 | 0.000 |
| CS(=O)(=O)[C@@H]1CS[C@@H]2[C@H](CC[C@H]2OC(F)(F)F)C1 | 0.005 |
| CS(=O)(=O)[C@@H]1CS[C@@H]2[C@H](CC[C@@H]2OC(F)(F)F)C1 | 0.027 |
| CS(=O)(=O)[C@@H]1CS[C@@H]2[C@@H](CC[C@@H]2OC(F)(F)F)C1 | 0.037 |